Tautomeric equilibria, computed (gas phase, 298.15 K, ±0.5 kcal/mol):

{"tautomer_a": "O=C1C=NC(=O)NC1", "tautomer_b": "Oc1cnc(O)nc1", "delta_h_a_to_b_kcal_per_mol": -11.9, "delta_g_a_to_b_kcal_per_mol": -10.6}
{"tautomer_a": "O=c1ncc(O)c[nH]1", "tautomer_b": "Oc1cnc(O)nc1", "delta_h_a_to_b_kcal_per_mol": -5.5, "delta_g_a_to_b_kcal_per_mol": -4.7}
{"tautomer_a": "O=C1C=NC(O)=NC1", "tautomer_b": "Oc1cnc(O)nc1", "delta_h_a_to_b_kcal_per_mol": -19.0, "delta_g_a_to_b_kcal_per_mol": -18.5}
{"tautomer_a": "C#Cc1nnc(F)[nH]1", "tautomer_b": "C#Cc1nc(F)n[nH]1", "delta_h_a_to_b_kcal_per_mol": -8.6, "delta_g_a_to_b_kcal_per_mol": -8.4}
{"tautomer_a": "C#Cc1n[nH]c(F)n1", "tautomer_b": "C#Cc1nc(F)n[nH]1", "delta_h_a_to_b_kcal_per_mol": -2.6, "delta_g_a_to_b_kcal_per_mol": -2.6}
{"tautomer_a": "C=C(O)C(C#N)N=C(O)c1ccccc1", "tautomer_b": "CC(=O)C(C#N)NC(=O)c1ccccc1", "delta_h_a_to_b_kcal_per_mol": -25.0, "delta_g_a_to_b_kcal_per_mol": -26.4}
{"tautomer_a": "C=C(O)C(C#N)NC(=O)c1ccccc1", "tautomer_b": "CC(=O)C(C#N)NC(=O)c1ccccc1", "delta_h_a_to_b_kcal_per_mol": -9.9, "delta_g_a_to_b_kcal_per_mol": -11.3}
{"tautomer_a": "CC(=O)C(C#N)N=C(O)c1ccccc1", "tautomer_b": "CC(=O)C(C#N)NC(=O)c1ccccc1", "delta_h_a_to_b_kcal_per_mol": -11.1, "delta_g_a_to_b_kcal_per_mol": -12.3}
{"tautomer_a": "CC(O)=C(C#N)N=C(O)c1ccccc1", "tautomer_b": "CC(=O)C(C#N)NC(=O)c1ccccc1", "delta_h_a_to_b_kcal_per_mol": -7.9, "delta_g_a_to_b_kcal_per_mol": -9.0}
{"tautomer_a": "C#CCN1CC1N=C(C)O", "tautomer_b": "C#CCN1CC1NC(C)=O", "delta_h_a_to_b_kcal_per_mol": -7.3, "delta_g_a_to_b_kcal_per_mol": -8.6}
{"tautomer_a": "C#CCN1CC1NC(=C)O", "tautomer_b": "C#CCN1CC1NC(C)=O", "delta_h_a_to_b_kcal_per_mol": -23.2, "delta_g_a_to_b_kcal_per_mol": -24.8}